Reaction enthalpies from bond strengths (computed, isolated molecules, 298.15 K, bond dissociation enthalpies in kJ/mol, ±3 kJ/mol)

C=CC=C(C#N)C(=O)Cc1ccccc1 + hydrogen ([H][H]) → C=CC=CC(=O)Cc1ccccc1 + hydrogen cyanide (C#N); broken C-C in C=CC=C(C#N)C(=O)Cc1ccccc1 554.4, H-H in hydrogen ([H][H]) 435.4; formed C-H in C=CC=CC(=O)Cc1ccccc1 464.1, C-H in hydrogen cyanide (C#N) 528.3; ΔH 989.8 - 992.4 = -2.6 kJ/mol